Enthalpies of isomers of C11H11F3N6O2S (computed, isolated molecules, 298.15 K, ±0.014 eV):

{"isomer": "NN[C@]1(C(F)(F)F)C[C@@H](Sc2onc3ncnnc23)C[C@@H]1C=O", "relative_enthalpy_ev": 0.000}
{"isomer": "NN[C@]1(C(F)(F)F)C[C@@H](Sc2onc3ncnnc23)C[C@H]1C=O", "relative_enthalpy_ev": 0.029}
{"isomer": "NN[C@]1(C(F)(F)F)C[C@H](Sc2onc3ncnnc23)C[C@H]1C=O", "relative_enthalpy_ev": 0.037}
{"isomer": "NN[C@]1(C(F)(F)F)C[C@H](Sc2onc3ncnnc23)C[C@@H]1C=O", "relative_enthalpy_ev": 0.039}